Electron affinities of radicals, calculated (gas phase, 298.15 K, ±0.4 kcal/mol)

radical: anion, electron affinity (kcal/mol)
N=C=N[CH]C(N)=O: N=C=N[CH-]C(N)=O, 40.9
[NH]C(=O)CN=C=N: N=C=NCC([NH-])=O, 76.3